**Computed geometry (isolated molecules, Å, at the energy minimum)**

20
C7H8N2O3
H -0.36 0.25 -3.44
C -0.32 -1.32 -2.06
C -0.92 1.33 1.53
H 3.18 -0.79 1.03
C 1.33 0.24 1.23
C -1.02 -0.23 -2.72
C -1.53 0.86 -1.78
C 2.15 -1.02 1.27
O -2.22 1.76 -2.13
O -1.06 0.63 -0.53
H 0.03 -0.01 2.90
H -1.14 2.05 2.31
H 2.08 -1.49 2.25
C -0.07 0.13 1.82
N 0.24 -2.18 -1.53
N -1.44 1.63 0.41
H -0.53 -0.77 1.42
H -1.88 -0.62 -3.27
O 1.74 1.28 0.75
H 1.75 -1.72 0.54
SMILES: CC(=O)C/C=N\OC(=O)CC#N